Reaction enthalpies from bond strengths, computed (isolated molecules, 298.15 K, bond dissociation enthalpies in kJ/mol, machine-learned potential, ±1.9 kJ/mol):

CCC1CCOC1 + C (methane) → CC (ethane) + CC1CCOC1; broken C-C in CCC1CCOC1 373, C-H in C (methane) 438; formed C-C in CC (ethane) 377, C-H in CC1CCOC1 424; ΔH 811 - 801 = 10 kJ/mol

Fc1ccc(S)s1 + [H][H] (hydrogen) → Sc1cccs1 (2-mercaptothiophene) + F (hydrogen fluoride); broken C-F in Fc1ccc(S)s1 516, H-H in [H][H] (hydrogen) 435; formed C-H in Sc1cccs1 (2-mercaptothiophene) 489, F-H in F (hydrogen fluoride) 570; ΔH 951 - 1059 = -108 kJ/mol

CCC(Cl)C=O + BrBr (bromine) → CCC(Cl)(Br)C=O + Br (hydrogen bromide); broken C-H in CCC(Cl)C=O 357, Br-Br in BrBr (bromine) 192; formed C-Br in CCC(Cl)(Br)C=O 225, H-Br in Br (hydrogen bromide) 365; ΔH 549 - 590 = -41 kJ/mol

CCOC(=O)CO + F (hydrogen fluoride) → O=C(CO)OCCF + [H][H] (hydrogen); broken C-H in CCOC(=O)CO 431, F-H in F (hydrogen fluoride) 570; formed C-F in O=C(CO)OCCF 470, H-H in [H][H] (hydrogen) 435; ΔH 1001 - 905 = 96 kJ/mol

CSc1nc(C=O)co1 + N (ammonia) → CSc1nc(N)co1 + C=O (formaldehyde); broken C-C in CSc1nc(C=O)co1 437, N-H in N (ammonia) 449; formed C-N in CSc1nc(N)co1 460, C-H in C=O (formaldehyde) 368; ΔH 886 - 828 = 58 kJ/mol